Conformers, computed (gas phase, atoms numbered as in the SMILES, hydrogens last, ±0.4 kJ/mol)

CC(C)(C)c1c[nH]c(S)n1

conformer	shape	relative energy (kJ/mol)
1	C1-C2-C5-C6 0°; N7-C8-S9-H22 -179°	0.0
2	C1-C2-C5-C6 0°; N7-C8-S9-H22 -3°	5.8
3	C1-C2-C5-C6 180°; N7-C8-S9-H22 -179°	9.2

CC(C)(C)c1nc(C(F)(F)F)c[nH]1

conformer	shape	relative energy (kJ/mol)
1	C1-C2-C5-N6 -133°; N6-C7-C8-F9 61°	0.0
2	C1-C2-C5-N6 120°; N6-C7-C8-F9 61°	0.1

CC(C)(C)c1nc(C(N)=O)c[nH]1

conformer	shape	relative energy (kJ/mol)
1	C1-C2-C5-N6 1°; N6-C7-C8-N9 -1°; C7-C8-N9-H22 180°	0.0
2	C1-C2-C5-N6 -5°; N6-C7-C8-N9 -161°; C7-C8-N9-H22 30°	30.6

CC(C)(C)c1nc(CO)c[nH]1

conformer	shape	relative energy (kJ/mol)
1	C1-C2-C5-N6 52°; N6-C7-C8-O9 -53°; C7-C8-O9-H23 43°	0.0
2	C1-C2-C5-N6 0°; N6-C7-C8-O9 0°; C7-C8-O9-H23 1°; hydrogen bond O9-H···N6 2.02 Å	5.2
3	C1-C2-C5-N6 11°; N6-C7-C8-O9 -177°; C7-C8-O9-H23 -177°	9.0
4	C1-C2-C5-N6 0°; N6-C7-C8-O9 -180°; C7-C8-O9-H23 180°	9.0

CC(C)(C)c1nc(S(C)(=O)=O)c[nH]1

conformer	shape	relative energy (kJ/mol)
1	C1-C2-C5-N6 -180°; N6-C7-S8-C9 58°	0.0
2	C1-C2-C5-N6 170°; N6-C7-S8-C9 58°	0.2
3	C1-C2-C5-N6 149°; N6-C7-S8-C9 59°	1.0
4	C1-C2-C5-N6 -122°; N6-C7-S8-C9 58°	1.3

CC(C)c1c[nH]c(-c2ccccc2)n1

conformer	shape	relative energy (kJ/mol)
1	C1-C2-C4-C5 8°; N6-C7-C8-C9 -165°	0.0
2	C1-C2-C4-C5 119°; N6-C7-C8-C9 -180°	0.2